Geometry (computed, isolated molecules, Å, at the energy minimum)

18
C6H10OS
H -1.50 0.83 -0.27
H 1.23 -0.27 -1.04
H 0.60 1.31 -1.48
H -1.98 -1.51 0.49
C 1.10 1.11 0.61
H 1.50 0.50 2.65
H -1.30 0.36 -2.72
C -0.86 0.00 -0.58
H -0.31 -1.95 0.14
S -0.52 -0.57 2.10
O -1.73 -1.54 -2.21
H 1.77 -0.76 1.45
C 0.57 0.54 -0.71
C -0.96 -1.12 0.44
C -1.34 -0.43 -1.94
H 0.48 1.95 0.92
C 1.12 0.07 1.72
H 2.12 1.49 0.45

Structure: O=C[C@@H]1CCCSC1

11
C2H3ClN2O3
Cl 1.43 0.20 -1.57
O 2.23 -1.19 0.74
O -0.75 -1.76 -0.10
N 1.36 -0.46 1.10
C -0.67 0.55 0.13
N -1.29 -0.70 -0.40
H 1.22 1.46 0.39
H -1.07 1.37 -0.46
H -0.98 0.63 1.17
C 0.84 0.49 0.05
O -2.31 -0.58 -1.06

Structure: O=N[C@@H](Cl)C[N+](=O)[O-]

25
C10H10O5
C -2.46 -3.65 -1.46
H -0.43 2.43 -1.37
C 0.04 -2.54 0.90
H 3.20 1.98 0.09
C 0.36 4.34 1.17
H -1.48 4.56 0.02
O -1.65 -4.57 0.61
H -0.05 -3.34 1.62
C -1.62 -3.71 -0.23
H 1.51 -1.53 1.94
O 1.42 3.51 1.09
C -0.55 4.05 0.20
C 2.22 1.62 -0.20
C 0.90 -1.53 1.06
O 2.00 0.45 0.61
H -3.08 -2.76 -1.43
C 1.19 2.66 0.05
H 2.21 1.34 -1.25
C 1.07 -0.40 0.13
O 0.49 -0.24 -0.92
O -0.79 -2.62 -0.17
H -3.07 -4.54 -1.53
H -1.81 -3.56 -2.33
H 0.39 5.08 1.94
C 0.00 2.95 -0.54

Structure: CC(=O)O/C=C\C(=O)OCc1ccco1